# Reaction enthalpies from bond strengths, computed (isolated molecules, 298.15 K, bond dissociation enthalpies in kcal/mol, from a machine-learned potential, ±0.5 kcal/mol)

Cc1coc(C(=O)O)n1 + hydrogen fluoride (F) -> Cc1coc(F)n1 + formic acid (O=CO): ΔH 15.1 kcal/mol
  broken: C-C in Cc1coc(C(=O)O)n1 108.5, F-H in hydrogen fluoride (F) 136.3
  formed: C-F in Cc1coc(F)n1 131.3, C-H in formic acid (O=CO) 98.4